Vibrations (computed, gas phase, harmonic)

Clc1ccc(/C=C\Oc2ccccc2)cc1, C14H11ClO:

Harmonic vibrations (cm^-1): 18, 32, 37, 74, 122, 158, 199, 258, 286, 329, 376, 414, 419, 425, 455, 505, 538, 573, 622, 633, 644, 703, 723, 741, 768, 777, 812, 839, 841, 855, 894, 914, 945, 966, 982, 988, 1001, 1018, 1034, 1043, 1079, 1099, 1122, 1128, 1172, 1187, 1204, 1220, 1261, 1286, 1315, 1324, 1341, 1353, 1429, 1446, 1492, 1530, 1531, 1608, 1641, 1643, 1648, 1708, 3169, 3180, 3186, 3190, 3194, 3203, 3208, 3209, 3213, 3215, 3239
Zero-point energy: 131.4 kcal/mol
Entropy at 298.15 K (vibrations below 60 cm^-1 counted as 60): 487.3 J/(mol K)
Rotational constants (GHz): 1.358, 0.168, 0.156

CC(C)(C)C[P@@H]Oc1ccccc1, C11H17OP:

Harmonic vibrations (cm^-1): 25, 34, 50, 110, 152, 202, 222, 236, 276, 292, 298, 323, 355, 380, 390, 404, 418, 456, 498, 546, 620, 672, 703, 724, 766, 772, 816, 839, 882, 903, 916, 948, 952, 961, 964, 981, 987, 999, 1019, 1040, 1046, 1055, 1100, 1144, 1170, 1185, 1212, 1244, 1286, 1304, 1314, 1318, 1351, 1401, 1406, 1426, 1444, 1487, 1488, 1490, 1492, 1512, 1514, 1522, 1528, 1637, 1646, 2354, 3004, 3020, 3022, 3027, 3065, 3097, 3098, 3101, 3103, 3104, 3110, 3184, 3192, 3204, 3209, 3214
Zero-point energy: 160.1 kcal/mol
Entropy at 298.15 K (vibrations below 60 cm^-1 counted as 60): 484.0 J/(mol K)
Rotational constants (GHz): 1.209, 0.425, 0.388

CS(=O)(=O)c1ccc(OC(F)(F)F)o1, C6H5F3O4S:

Harmonic vibrations (cm^-1): 10, 41, 79, 93, 96, 152, 212, 242, 258, 312, 334, 364, 397, 450, 468, 506, 553, 573, 624, 626, 674, 711, 773, 783, 794, 886, 913, 954, 978, 982, 1032, 1039, 1169, 1217, 1235, 1246, 1255, 1296, 1321, 1355, 1398, 1426, 1460, 1463, 1567, 1646, 3061, 3166, 3179, 3278, 3293
Zero-point energy: 74.2 kcal/mol
Entropy at 298.15 K (vibrations below 60 cm^-1 counted as 60): 475.4 J/(mol K)
Rotational constants (GHz): 1.822, 0.272, 0.261

CS(=O)(=O)[C@@H]1C[C@@H]1CO, C5H10O3S:

Harmonic vibrations (cm^-1): 59, 134, 173, 180, 212, 247, 288, 325, 354, 449, 473, 502, 534, 578, 686, 779, 810, 849, 910, 972, 976, 982, 1024, 1079, 1081, 1094, 1126, 1170, 1177, 1213, 1269, 1337, 1354, 1359, 1373, 1435, 1454, 1462, 1463, 1494, 1521, 3047, 3061, 3103, 3145, 3168, 3170, 3176, 3183, 3244, 3758
Zero-point energy: 97.2 kcal/mol
Entropy at 298.15 K (vibrations below 60 cm^-1 counted as 60): 398.3 J/(mol K)
Rotational constants (GHz): 2.237, 1.207, 0.983

CS(=O)(=O)[C@@H]1C[C@H]1CO, C5H10O3S:

Harmonic vibrations (cm^-1): 61, 89, 115, 182, 205, 225, 238, 275, 313, 363, 414, 516, 522, 581, 713, 780, 807, 876, 930, 966, 977, 1002, 1015, 1082, 1092, 1104, 1132, 1155, 1179, 1213, 1247, 1279, 1295, 1352, 1370, 1423, 1462, 1463, 1466, 1497, 1528, 3016, 3057, 3063, 3154, 3168, 3176, 3181, 3202, 3255, 3871
Zero-point energy: 96.7 kcal/mol
Entropy at 298.15 K (vibrations below 60 cm^-1 counted as 60): 412.1 J/(mol K)
Rotational constants (GHz): 2.881, 0.831, 0.816

COCC(=O)O/N=C/c1ccc(C)cc1, C11H13NO3:

Harmonic vibrations (cm^-1): 22, 33, 46, 54, 75, 113, 141, 164, 175, 198, 235, 268, 306, 336, 377, 396, 414, 460, 520, 524, 545, 603, 652, 670, 724, 792, 831, 845, 855, 902, 962, 975, 988, 994, 998, 1012, 1039, 1040, 1064, 1132, 1166, 1184, 1199, 1202, 1240, 1243, 1245, 1320, 1325, 1342, 1382, 1405, 1419, 1440, 1457, 1483, 1497, 1498, 1500, 1523, 1556, 1614, 1663, 1672, 1844, 3007, 3022, 3040, 3091, 3108, 3119, 3129, 3132, 3150, 3173, 3178, 3190, 3205
Zero-point energy: 140.7 kcal/mol
Entropy at 298.15 K (vibrations below 60 cm^-1 counted as 60): 522.6 J/(mol K)
Rotational constants (GHz): 1.732, 0.206, 0.186